## Conformers (computed, gas phase, atoms numbered as in the SMILES, hydrogens last, from a machine-learned potential, ±0.4 kJ/mol)

### O=C[C@H](SC1(CO)CCC1)c1ccc[nH]1

conformer,shape,energy above the lowest (kJ/mol)
1,O1-C2-C3-S4 119°; C2-C3-S4-C5 -57°; C3-S4-C5-C6 -53°; S4-C5-C6-O7 -58°; C5-C6-O7-H20 80°; hydrogen bond N15-H···O1 2.07 Å,0.00
2,O1-C2-C3-S4 116°; C2-C3-S4-C5 -85°; C3-S4-C5-C6 67°; S4-C5-C6-O7 57°; C5-C6-O7-H20 -46°; hydrogen bond N15-H···O1 2.09 Å,3.79
3,O1-C2-C3-S4 101°; C2-C3-S4-C5 126°; C3-S4-C5-C6 63°; S4-C5-C6-O7 55°; C5-C6-O7-H20 -62°; hydrogen bond N15-H···O1 2.16 Å,6.68
4,O1-C2-C3-S4 -115°; C2-C3-S4-C5 93°; C3-S4-C5-C6 -74°; S4-C5-C6-O7 -60°; C5-C6-O7-H20 57°,8.06
5,O1-C2-C3-S4 94°; C2-C3-S4-C5 -40°; C3-S4-C5-C6 -70°; S4-C5-C6-O7 72°; C5-C6-O7-H20 26°; hydrogen bond O7-H···O1 1.92 Å; hydrogen bond N15-H···O7 1.81 Å,10.25

### O=C[C@H](c1[nH]cnc1/N=N/c1cocn1)C(F)(F)CCO

conformer,shape,energy above the lowest (kJ/mol)
1,O1-C2-C3-C4 22°; C2-C3-C4-N5 -31°; N7-C8-N9-N10 7°; N9-N10-C11-C12 -168°; C2-C3-C16-F17 70°; hydrogen bond N5-H···O1 2.13 Å; hydrogen bond O21-H···N15 1.95 Å,0.00
2,O1-C2-C3-C4 22°; C2-C3-C4-N5 -40°; N7-C8-N9-N10 -4°; N9-N10-C11-C12 177°; C2-C3-C16-F17 63°; hydrogen bond N5-H···O1 2.25 Å,19.66
3,O1-C2-C3-C4 -157°; C2-C3-C4-N5 -144°; N7-C8-N9-N10 -1°; N9-N10-C11-C12 -180°; C2-C3-C16-F17 -178°; hydrogen bond O21-H···O1 2.03 Å,22.18
4,O1-C2-C3-C4 21°; C2-C3-C4-N5 -39°; N7-C8-N9-N10 -3°; N9-N10-C11-C12 -179°; C2-C3-C16-F17 60°; hydrogen bond N5-H···O1 2.25 Å,22.40
5,O1-C2-C3-C4 -110°; C2-C3-C4-N5 -57°; N7-C8-N9-N10 4°; N9-N10-C11-C12 -177°; C2-C3-C16-F17 62°,31.58

### O=C[C@H](c1ncns1)c1ncccc1Cl

conformer,shape,energy above the lowest (kJ/mol)
1,O1-C2-C3-C4 -123°; C2-C3-C4-N5 92°; C2-C3-C9-N10 78°,0.00
2,O1-C2-C3-C4 -10°; C2-C3-C4-N5 105°; C2-C3-C9-N10 39°,3.00
3,O1-C2-C3-C4 158°; C2-C3-C4-N5 34°; C2-C3-C9-N10 -120°,4.08
4,O1-C2-C3-C4 -123°; C2-C3-C4-N5 -79°; C2-C3-C9-N10 6°,4.67

### O=C[C@H](c1nnco1)[C@H](O)C[C@@H]1CO1

conformer,shape,energy above the lowest (kJ/mol)
1,O1-C2-C3-C4 165°; C2-C3-C4-N5 -153°; C2-C3-C9-O10 -162°; C3-C9-O10-H19 -64°; C3-C9-C11-C12 -50°; hydrogen bond O10-H···N5 2.21 Å,0.00
2,O1-C2-C3-C4 -134°; C2-C3-C4-N5 -99°; C2-C3-C9-O10 58°; C3-C9-O10-H19 66°; C3-C9-C11-C12 -170°; hydrogen bond O10-H···N5 2.10 Å,0.80
3,O1-C2-C3-C4 139°; C2-C3-C4-N5 -30°; C2-C3-C9-O10 -166°; C3-C9-O10-H19 -176°; C3-C9-C11-C12 -174°; hydrogen bond O10-H···O14 1.96 Å,2.14
4,O1-C2-C3-C4 -147°; C2-C3-C4-N5 -92°; C2-C3-C9-O10 52°; C3-C9-O10-H19 64°; C3-C9-C11-C12 -77°; hydrogen bond O10-H···N5 2.13 Å,2.15
5,O1-C2-C3-C4 124°; C2-C3-C4-N5 -85°; C2-C3-C9-O10 -52°; C3-C9-O10-H19 64°; C3-C9-C11-C12 -63°; hydrogen bond O10-H···O1 2.01 Å,3.11

### O=C[C@H](c1nnco1)[C@@H](O)C[C@H]1CO1

conformer,shape,energy above the lowest (kJ/mol)
1,O1-C2-C3-C4 -152°; C2-C3-C4-N5 -91°; C2-C3-C9-O10 58°; C3-C9-O10-H19 61°; C3-C9-C11-C12 54°; hydrogen bond O10-H···N5 2.12 Å,0.00
2,O1-C2-C3-C4 6°; C2-C3-C4-N5 -115°; C2-C3-C9-O10 -69°; C3-C9-O10-H19 171°; C3-C9-C11-C12 176°; hydrogen bond O10-H···O14 1.93 Å,2.72
3,O1-C2-C3-C4 127°; C2-C3-C4-N5 133°; C2-C3-C9-O10 61°; C3-C9-O10-H19 -69°; C3-C9-C11-C12 171°; hydrogen bond O10-H···O1 2.19 Å,6.57
4,O1-C2-C3-C4 149°; C2-C3-C4-N5 -21°; C2-C3-C9-O10 -65°; C3-C9-O10-H19 61°; C3-C9-C11-C12 167°; hydrogen bond O10-H···O1 2.10 Å,6.75
5,O1-C2-C3-C4 -150°; C2-C3-C4-N5 -48°; C2-C3-C9-O10 176°; C3-C9-O10-H19 83°; C3-C9-C11-C12 -53°; hydrogen bond O10-H···O14 1.98 Å,6.87

### O=C[C@H](c1nnco1)[C@@H](O)C[C@@H]1CO1

conformer,shape,energy above the lowest (kJ/mol)
1,O1-C2-C3-C4 -143°; C2-C3-C4-N5 -83°; C2-C3-C9-O10 65°; C3-C9-O10-H19 49°; C3-C9-C11-C12 -63°; hydrogen bond O10-H···N5 1.98 Å,0.00
2,O1-C2-C3-C4 133°; C2-C3-C4-N5 -37°; C2-C3-C9-O10 167°; C3-C9-O10-H19 164°; C3-C9-C11-C12 171°; hydrogen bond O10-H···O14 1.98 Å,5.73
3,O1-C2-C3-C4 -153°; C2-C3-C4-N5 149°; C2-C3-C9-O10 63°; C3-C9-O10-H19 162°; C3-C9-C11-C12 172°; hydrogen bond O10-H···O14 1.98 Å,6.34
4,O1-C2-C3-C4 -139°; C2-C3-C4-N5 -85°; C2-C3-C9-O10 59°; C3-C9-O10-H19 58°; C3-C9-C11-C12 175°; hydrogen bond O10-H···N5 2.08 Å,7.53
5,O1-C2-C3-C4 -130°; C2-C3-C4-N5 -90°; C2-C3-C9-O10 57°; C3-C9-O10-H19 62°; C3-C9-C11-C12 57°; hydrogen bond O10-H···N5 2.13 Å,7.89